Bond lengths and angles of Cc1ncnc2ccc(S(C)(=O)=O)cc12 (computed, gas phase, atoms numbered as in the SMILES, hydrogens last):

bond	length (Å)
C1-C2	1.496
C2:N3	1.314
N3:C4	1.361
C4:N5	1.308
N5:C6	1.363
C6:C7	1.415
C7:C8	1.370
C8:C9	1.413
C9-S10	1.766
S10-C11	1.767
S10=O12	1.432
S10=O13	1.433
C9:C14	1.372
C14:C15	1.412
C15:C2	1.427
C15:C6	1.411
C1-H16	1.090
C1-H17	1.085
C1-H18	1.090
C4-H19	1.082
C7-H20	1.080
C8-H21	1.081
C11-H22	1.088
C11-H23	1.086
C11-H24	1.086
C14-H25	1.081

angle	value (degrees)
C1-C2-N3	117.9
C1-C2-C15	121.3
N3-C2-C15	120.8
C2-N3-C4	117.1
N3-C4-N5	128.0
C4-N5-C6	115.7
N5-C6-C7	118.7
N5-C6-C15	121.4
C7-C6-C15	119.9
C6-C7-C8	120.0
C7-C8-C9	119.6
C8-C9-S10	119.3
C8-C9-C14	121.8
S10-C9-C14	118.9